## Geometry, computed (gas phase, Å, at the energy minimum)

21
C8H9NO3
C 2.9114 -0.6722 0.3213
H -3.6888 -0.7801 -0.9052
N 2.4097 -1.9073 0.3152
H -0.2455 3.4005 -0.4673
H 0.6671 -2.9928 0.1152
H -3.6479 -1.5005 0.7115
O -1.5995 -2.3006 -0.6428
O -0.0262 1.4210 -0.2491
H 2.6583 1.4405 0.1513
H 1.0497 2.9471 0.6609
C -3.4202 -0.6086 0.1339
H 1.2965 2.7794 -1.0975
H 3.9809 -0.5929 0.4696
C 0.5694 2.7083 -0.2881
C 0.7851 0.3723 -0.0398
H -3.9458 0.2522 0.5306
O -2.0292 -0.2868 0.2420
C 2.1626 0.4834 0.1456
C -1.2110 -1.2468 -0.1997
C 1.0929 -1.9985 0.1295
C 0.2306 -0.9175 -0.0370

Structure: COC(=O)c1cnccc1OC

15
C6H6BrNO
C 1.1927 1.0073 -0.1868
H -2.8275 1.2039 1.4663
C -0.0184 0.3768 0.1148
O -0.9756 1.1098 0.7040
H -2.0384 -0.3724 1.6959
H 3.1417 0.7770 -1.0256
Br 1.4479 2.8213 0.2284
C 0.9454 -1.6003 -0.8318
N 2.1011 -1.0059 -1.1206
H 0.8669 -2.6458 -1.0999
C -0.1336 -0.9693 -0.2231
C 2.2062 0.2855 -0.7942
H -2.6745 0.0851 0.0935
C -2.1983 0.4532 1.0024
H -1.0353 -1.5262 -0.0235

Structure: COc1ccncc1Br